Computed conformers of N#Cc1cc(C2CC2)cc(S)n1 (isolated molecules, atoms numbered as in the SMILES, hydrogens last, from a machine-learned potential, ±0.004 eV)

{"conformer": "1", "shape": "C4-C5-C6-C7 -35°; C9-C10-S11-H20 179°", "energy_above_the_lowest_ev": 0.000}
{"conformer": "2", "shape": "C4-C5-C6-C7 56°; C9-C10-S11-H20 -179°", "energy_above_the_lowest_ev": 0.077}
{"conformer": "3", "shape": "C4-C5-C6-C7 58°; C9-C10-S11-H20 -1°", "energy_above_the_lowest_ev": 0.126}